A relaxed molecule: computed positions (Å); atoms in the order of the SMILES, hydrogens last

Positions:
C1 2.174 1.617 1.695
C2 1.264 1.451 0.566
C3 0.516 1.320 -0.370
C4 -0.448 1.073 -1.439
C5 -1.344 -0.073 -1.023
O6 -2.535 0.015 -0.850
C7 -0.669 -1.443 -0.878
O8 0.258 -1.740 -1.591
C9 -1.282 -2.391 0.121
Cl10 -1.020 -1.712 1.746
H11 3.209 1.623 1.358
H12 2.050 0.799 2.402
H13 1.976 2.552 2.214
H14 0.074 0.794 -2.356
H15 -1.075 1.942 -1.627
H16 -0.793 -3.356 0.063
H17 -2.355 -2.471 -0.030

Bonds of each atom but hydrogen, with their lengths:
C1: C2 1.460, H11 1.088, H12 1.088, H13 1.088
C2: C1 1.460, C3 1.205
C3: C2 1.205, C4 1.461
C4: C3 1.461, C5 1.513, H14 1.091, H15 1.088
C5: C4 1.513, O6 1.207, C7 1.534
O6: C5 1.207
C7: C5 1.534, O8 1.207, C9 1.507
O8: C7 1.207
C9: C7 1.507, Cl10 1.781, H16 1.083, H17 1.087
Cl10: C9 1.781

Double bonds: C5=O6, C7=O8
Triple bond: C2#C3

SMILES: CC#CCC(=O)C(=O)CCl